# Calculated tautomeric equilibria (isolated molecules, 298.15 K, ±2 kJ/mol)

tautomer A,tautomer B,ΔH (A to B) (kJ/mol),ΔG (A to B) (kJ/mol)
CC(=O)OCC(=O)NCC(=O)O,C=C(O)OCC(=O)NC=C(O)O,189,198
CC(=O)OCC(=O)NCC(=O)O,C=C(O)OCC(=O)NCC(=O)O,111,117
CC(=O)OCC(=O)NCC(=O)O,CC(=O)OC=C(O)NC=C(O)O,198,202
CC(=O)OCC(=O)NCC(=O)O,C=C(O)OCC(O)=NC=C(O)O,247,252
CC(=O)OCC(=O)NCC(N)=O,CC(=O)OC=C(O)NCC(N)=O,107,109
CC(=O)OCC(=O)NCC(N)=O,C=C(O)OC=C(O)NCC(=N)O,272,276
CC(=O)OCC(=O)NCC(N)=O,C=C(O)OC=C(O)NC=C(N)O,305,306
CC(=O)OCC(=O)NCC(N)=O,C=C(O)OCC(=O)NCC(N)=O,109,112